**Calculated deprotonation enthalpies (isolated molecules, 298.15 K, ±0.5 kcal/mol)**

NC(=O)C1=NCCO1:

ion formed: atom | deprotonation enthalpy (kcal/mol)
[NH-]C(=O)C1=NCCO1: N | 357.5

NC1=NCCO1:

[NH-]C1=NCCO1: N | 363.1

Nc1ccc(C2=NCCO2)cc1:

[NH-]c1ccc(C2=NCCO2)cc1: N | 356.9

OB(O)C1=NCCO1:

[O-]B(O)C1=NCCO1: O | 354.8

OCC1=NCCO1:

[O-]CC1=NCCO1: O | 374.1